Calculated bond strengths (gas phase, 298.15 K, some bonds left out, machine-learned potential, ±2 kJ/mol):

CC(=O)Oc1csc(Cc2ccccc2)n1

| bond | radicals formed | bond dissociation enthalpy (kJ/mol) |
| --- | --- | --- |
| C-O | C[C]=O (acetyl radical) + [O]c1csc(Cc2ccccc2)n1 | 294 |
| C-H | CC(=O)Oc1csc([CH]c2ccccc2)n1 + [H] (hydrogen atom) | 331 |
| C-C | [CH2]c1nc(OC(C)=O)cs1 + [c]1ccccc1 (phenyl radical) | 374 |
| C-C | CC(=O)Oc1cs[c]n1 + [CH2]c1ccccc1 (benzyl radical) | 388 |
| C-C | [CH3] (methyl radical) + O=[C]Oc1csc(Cc2ccccc2)n1 | 394 |
| C-H | [CH2]C(=O)Oc1csc(Cc2ccccc2)n1 + [H] (hydrogen atom) | 410 |
| C-O | CC([O])=O + [c]1csc(Cc2ccccc2)n1 | 426 |
| C-H | CC(=O)Oc1csc(Cc2[c]cccc2)n1 + [H] (hydrogen atom) | 471 |
| C-H | CC(=O)Oc1csc(Cc2c[c]ccc2)n1 + [H] (hydrogen atom) | 471 |
| C-H | CC(=O)Oc1csc(Cc2cc[c]cc2)n1 + [H] (hydrogen atom) | 472 |
| C-H | CC(=O)Oc1[c]sc(Cc2ccccc2)n1 + [H] (hydrogen atom) | 496 |

OC1CC(C(F)(F)F)CO1

| bond | radicals formed | bond dissociation enthalpy (kJ/mol) |
| --- | --- | --- |
| C-H | OC1CC(C(F)(F)F)[CH]O1 + [H] (hydrogen atom) | 403 |
| C-H | O[C]1CC(C(F)(F)F)CO1 + [H] (hydrogen atom) | 407 |
| C-C | OC1C[CH]CO1 + F[C](F)F | 414 |
| C-O | [OH] (hydroxyl radical) + FC(F)(F)C1C[CH]OC1 | 417 |
| C-H | OC1C[C](C(F)(F)F)CO1 + [H] (hydrogen atom) | 418 |
| C-H | OC1[CH]C(C(F)(F)F)CO1 + [H] (hydrogen atom) | 424 |
| O-H | [O]C1CC(C(F)(F)F)CO1 + [H] (hydrogen atom) | 451 |
| C-F | OC1CC([C](F)F)CO1 + [F] (fluorine atom) | 535 |

C=CC1CC(F)C(=O)O1

| bond | radicals formed | bond dissociation enthalpy (kJ/mol) |
| --- | --- | --- |
| C-H | C=C[C]1CC(F)C(=O)O1 + [H] (hydrogen atom) | 346 |
| C-H | C=CC1C[C](F)C(=O)O1 + [H] (hydrogen atom) | 392 |
| C-C | [CH]=C (vinyl radical) + O=C1O[CH]CC1F | 418 |
| C-H | C=CC1[CH]C(F)C(=O)O1 + [H] (hydrogen atom) | 421 |
| C-F | C=CC1C[CH]C(=O)O1 + [F] (fluorine atom) | 434 |
| C-H | C=[C]C1CC(F)C(=O)O1 + [H] (hydrogen atom) | 460 |
| C-H | [CH]=CC1CC(F)C(=O)O1 + [H] (hydrogen atom) | 468 |

CS(=O)(=O)C1CCN(C(N)=O)CC1

| bond | radicals formed | bond dissociation enthalpy (kJ/mol) |
| --- | --- | --- |
| C-S | [CH3] (methyl radical) + NC(=O)N1CCC([S](=O)=O)CC1 | 299 |
| C-S | C[S](=O)=O + NC(=O)N1CC[CH]CC1 | 300 |
| C-N | CS(=O)(=O)C1CC[N]CC1 + N[C]=O | 377 |
| C-H | CS(=O)(=O)C1C[CH]N(C(N)=O)CC1 + [H] (hydrogen atom) | 387 |
| C-N | CS(=O)(=O)C1CCN([C]=O)CC1 + [NH2] (amino radical) | 399 |
| C-H | CS(=O)(=O)[C]1CCN(C(N)=O)CC1 + [H] (hydrogen atom) | 404 |
| C-H | CS(=O)(=O)C1[CH]CN(C(N)=O)CC1 + [H] (hydrogen atom) | 420 |
| C-H | [CH2]S(=O)(=O)C1CCN(C(N)=O)CC1 + [H] (hydrogen atom) | 437 |
| N-H | CS(=O)(=O)C1CCN(C([NH])=O)CC1 + [H] (hydrogen atom) | 448 |

O=P(O)(O)OCS

| bond | radicals formed | bond dissociation enthalpy (kJ/mol) |
| --- | --- | --- |
| C-S | [CH2]OP(=O)(O)O + [SH] (sulfanyl radical) | 313 |
| C-O | [O]P(=O)(O)O + [CH2]S | 362 |
| S-H | O=P(O)(O)OC[S] + [H] (hydrogen atom) | 364 |
| C-H | O=P(O)(O)O[CH]S + [H] (hydrogen atom) | 404 |
| O-P | O=[P](O)O + [O]CS | 467 |
| O-H | [O]P(=O)(O)OCS + [H] (hydrogen atom) | 484 |
| O-P | O=[P](O)OCS + [OH] (hydroxyl radical) | 516 |

C=CNC(C(=O)O)c1ccc([N+](=O)[O-])cc1

| bond | radicals formed | bond dissociation enthalpy (kJ/mol) |
| --- | --- | --- |
| C-N | C=C[NH] + O=C(O)[CH]c1ccc([N+](=O)[O-])cc1 | 240 |
| C-C | C=CN[CH]c1ccc([N+](=O)[O-])cc1 + O=[C]O | 295 |
| C-N | C=CNC(C(=O)O)c1cc[c]cc1 + O=[N+][O-] | 309 |
| C-H | C=CN[C](C(=O)O)c1ccc([N+](=O)[O-])cc1 + [H] (hydrogen atom) | 321 |
| C-C | C=CN[CH]C(=O)O + O=[N+]([O-])c1cc[c]cc1 | 344 |
| N-H | C=C[N]C(C(=O)O)c1ccc([N+](=O)[O-])cc1 + [H] (hydrogen atom) | 375 |
| C-N | [CH]=C (vinyl radical) + [NH]C(C(=O)O)c1ccc([N+](=O)[O-])cc1 | 430 |
| C-H | C=[C]NC(C(=O)O)c1ccc([N+](=O)[O-])cc1 + [H] (hydrogen atom) | 457 |
| C-O | C=CNC([C]=O)c1ccc([N+](=O)[O-])cc1 + [OH] (hydroxyl radical) | 463 |
| C-H | [CH]=CNC(C(=O)O)c1ccc([N+](=O)[O-])cc1 + [H] (hydrogen atom) | 472 |
| C-H | C=CNC(C(=O)O)c1[c]cc([N+](=O)[O-])cc1 + [H] (hydrogen atom) | 480 |
| C-H | C=CNC(C(=O)O)c1c[c]c([N+](=O)[O-])cc1 + [H] (hydrogen atom) | 483 |

CCCOC(=O)OCc1ccncc1

| bond | radicals formed | bond dissociation enthalpy (kJ/mol) |
| --- | --- | --- |
| C-O | CCCOC([O])=O + [CH2]c1ccncc1 | 321 |
| C-H | CCCOC(=O)O[CH]c1ccncc1 + [H] (hydrogen atom) | 360 |
| C-C | [CH2]C (ethyl radical) + [CH2]OC(=O)OCc1ccncc1 | 377 |
| C-C | [CH3] (methyl radical) + [CH2]COC(=O)OCc1ccncc1 | 381 |
| C-O | [CH2]CC + [O]C(=O)OCc1ccncc1 | 381 |
| C-H | CC[CH]OC(=O)OCc1ccncc1 + [H] (hydrogen atom) | 413 |
| C-H | C[CH]COC(=O)OCc1ccncc1 + [H] (hydrogen atom) | 416 |
| C-C | [CH2]OC(=O)OCCC + [c]1ccncc1 | 424 |
| C-O | CCCO[C]=O + [O]Cc1ccncc1 | 425 |
| C-H | [CH2]CCOC(=O)OCc1ccncc1 + [H] (hydrogen atom) | 425 |
| C-O | CCC[O] + O=[C]OCc1ccncc1 | 430 |
| C-H | CCCOC(=O)OCc1c[c]ncc1 + [H] (hydrogen atom) | 449 |
| C-H | CCCOC(=O)OCc1[c]cncc1 + [H] (hydrogen atom) | 474 |